Calculated bond strengths (gas phase, 298.15 K, ±0.5 kcal/mol)

**CNC(=O)CC(F)F**

bond: radicals formed, bond dissociation enthalpy (kcal/mol)
C-C: CN[C]=O + [CH2]C(F)F, 89.5
C-C: [CH2]C(=O)NC + F[CH]F, 91.9
C-H: [CH2]NC(=O)CC(F)F + [H], 94.2
C-N: [CH3] + [NH]C(=O)CC(F)F, 96.2
C-H: CNC(=O)[CH]C(F)F + [H], 98.4
C-N: C[NH] + O=[C]CC(F)F, 98.9
C-H: CNC(=O)C[C](F)F + [H], 102.1
N-H: C[N]C(=O)CC(F)F + [H], 108.3
C-F: CNC(=O)C[CH]F + [F], 120.8

**CNC(=O)CC1CC1**

C-C: CN[C]=O + [CH2]C1CC1, 85.2
C-H: CNC(=O)[CH]C1CC1 + [H], 91.5
C-H: [CH2]NC(=O)CC1CC1 + [H], 93.5
C-N: [CH3] + [NH]C(=O)CC1CC1, 95.2
C-C: [CH2]C(=O)NC + [CH]1CC1, 95.5
C-N: C[NH] + O=[C]CC1CC1, 96.8
C-H: CNC(=O)C[C]1CC1 + [H], 106.1
N-H: C[N]C(=O)CC1CC1 + [H], 107.7
C-H: CNC(=O)CC1[CH]C1 + [H], 109.0

**CNC(=O)CC1CCC1**

C-C: CN[C]=O + [CH2]C1CCC1, 86.7
C-C: [CH2]C(=O)NC + [CH]1CCC1, 87.0
C-H: CNC(=O)[CH]C1CCC1 + [H], 93.4
C-H: [CH2]NC(=O)CC1CCC1 + [H], 93.6
C-N: [CH3] + [NH]C(=O)CC1CCC1, 94.2
C-N: C[NH] + O=[C]CC1CCC1, 96.0
C-H: CNC(=O)C[C]1CCC1 + [H], 98.3
C-H: CNC(=O)CC1C[CH]C1 + [H], 100.0
C-H: CNC(=O)CC1[CH]CC1 + [H], 100.3
N-H: C[N]C(=O)CC1CCC1 + [H], 106.9